Isomers (computed, isolated molecules, 298.15 K)

C9H17NO (±0.9 kJ/mol):

{"isomer": "NC[C@H]1C=CCC[C@H]1CCO", "relative_enthalpy_kj_per_mol": 2}
{"isomer": "NC[C@H]1C=CCC[C@@H]1CCO", "relative_enthalpy_kj_per_mol": 0}

C16H25F2NO2 (±1.3 kJ/mol):

{"isomer": "O=C[C@H]1C[C@H](F)CC[C@H](/C=C/N2C[C@H](F)C[C@@H](CO)C2)C1", "relative_enthalpy_kj_per_mol": 1}
{"isomer": "O=C[C@H]1C[C@H](F)CC[C@H](/C=C/N2C[C@@H](F)C[C@@H](CO)C2)C1", "relative_enthalpy_kj_per_mol": 0}
{"isomer": "O=C[C@H]1C[C@H](F)CC[C@@H](/C=C/N2C[C@@H](F)C[C@H](CO)C2)C1", "relative_enthalpy_kj_per_mol": 4}
{"isomer": "O=C[C@H]1C[C@H](F)CC[C@H](/C=C\\N2C[C@@H](F)C[C@H](CO)C2)C1", "relative_enthalpy_kj_per_mol": 8}

C9H22ClN7O2SSi (±1.3 kJ/mol):

{"isomer": "CS[C@H](Cl)[Si@@](C)(COCNc1nn[nH]n1)CN(N)CCO", "relative_enthalpy_kj_per_mol": 13}
{"isomer": "CS[C@H](Cl)[Si@](C)(COCNc1nn[nH]n1)CN(N)CCO", "relative_enthalpy_kj_per_mol": 0}

C10H14ClF3O2 (±1.1 kJ/mol):

{"isomer": "FC(F)(F)O[C@H]1CCCO[C@@H]2CC[C@H](Cl)[C@@H]21", "relative_enthalpy_kj_per_mol": 0}
{"isomer": "FC(F)(F)O[C@H]1CCCO[C@H]2CC[C@@H](Cl)[C@H]21", "relative_enthalpy_kj_per_mol": 16}
{"isomer": "FC(F)(F)O[C@H]1CCCO[C@H]2CC[C@@H](Cl)[C@@H]21", "relative_enthalpy_kj_per_mol": 8}
{"isomer": "FC(F)(F)O[C@H]1CCCO[C@H]2CC[C@H](Cl)[C@@H]21", "relative_enthalpy_kj_per_mol": 3}

C8H9NO (±1.9 kJ/mol):

{"isomer": "C#CCC#CCNC(C)=O", "relative_enthalpy_kj_per_mol": 274}
{"isomer": "C=NCOc1ccccc1", "relative_enthalpy_kj_per_mol": 74}
{"isomer": "c1ccc2c(c1)COCN2", "relative_enthalpy_kj_per_mol": 12}
{"isomer": "C=CCCC(=C=O)CC#N", "relative_enthalpy_kj_per_mol": 148}
{"isomer": "N/C=C/C=C/c1ccco1", "relative_enthalpy_kj_per_mol": 102}
{"isomer": "c1ccc2c(c1)CNCO2", "relative_enthalpy_kj_per_mol": 0}

C10H18NO2P (±1 kJ/mol):

{"isomer": "CP(C)[C@H]1C(=O)NC(=O)[C@H]1C(C)(C)C", "relative_enthalpy_kj_per_mol": 20}
{"isomer": "CP(C)[C@H]1C(=O)NC(=O)[C@@H]1C(C)(C)C", "relative_enthalpy_kj_per_mol": 0}

C8H10ClN3 (±2 kJ/mol):

{"isomer": "C=CN(C)Cc1cncc(Cl)n1", "relative_enthalpy_kj_per_mol": 159}
{"isomer": "CNc1ncnc2c1[C@H](Cl)CC2", "relative_enthalpy_kj_per_mol": 0}
{"isomer": "C=CC[C@H](C)c1cnnnc1Cl", "relative_enthalpy_kj_per_mol": 280}

C18H21N3O2 (±1.4 kJ/mol):

{"isomer": "C[C@H]1C[C@H](/C=C/c2ccon2)[C@H]2[C@@H]1NC[C@H]2/C=C\\c1ncco1", "relative_enthalpy_kj_per_mol": 20}
{"isomer": "C[C@H]1C[C@H](/C=C/c2ccon2)[C@@H]2[C@H]1NC[C@H]2/C=C\\c1ncco1", "relative_enthalpy_kj_per_mol": 0}
{"isomer": "C[C@H]1C[C@H](/C=C\\c2ccon2)[C@H]2[C@@H]1NC[C@@H]2/C=C/c1ncco1", "relative_enthalpy_kj_per_mol": 0}
{"isomer": "C[C@H]1C[C@H](/C=C/c2ccon2)[C@@H]2[C@H]1NC[C@@H]2/C=C/c1ncco1", "relative_enthalpy_kj_per_mol": 6}